Computed interaction energies (gas phase, molecules kept rigid in the shapes that they have in contact, zero with the same shapes far apart, from a machine-learned potential, ±0.004 eV)

S[C@@H]1C[N@@]1Br and 2-pyridone, O=c1cccc[nH]1, S···H

distance (Å): interaction energy (eV)
2.11: -0.149
2.31: -0.288
2.51: -0.320
2.71: -0.303
2.91: -0.268
3.21: -0.210
3.51: -0.161
4.01: -0.102
4.51: -0.067
5.51: -0.032
6.51: -0.016
8.51: -0.007

N[C@@H]([SiH3])C(=O)O and benzonitrile, N#Cc1ccccc1, Si···N

3.59: -0.223
3.79: -0.278
3.99: -0.292
4.19: -0.283
4.39: -0.261
4.69: -0.219
4.99: -0.177
5.49: -0.122
5.99: -0.083
6.99: -0.040
7.99: -0.021
9.99: -0.008

acetate, CC(=O)[O-] and cyclohexane, C1CCCCC1, O···C

2.98: -0.300
3.18: -0.412
3.38: -0.439
3.58: -0.422
3.78: -0.386
4.08: -0.320
4.38: -0.258
4.88: -0.175
5.38: -0.120
6.38: -0.059
7.38: -0.031
9.38: -0.013